Bond lengths and angles, calculated (isolated molecules, atoms numbered as in the SMILES, hydrogens last)

FC(F)(F)[C@H]1C[C@H](/C=C/[C@@H]2CS[C@H]3CCCN[C@@H]23)CS1:

bond,length (Å)
F1-C2,1.343
C2-F3,1.335
C2-F4,1.336
C2-C5,1.515
C5-C6,1.529
C6-C7,1.530
C7-C8,1.496
C8=C9,1.333
C9-C10,1.502
C10-C11,1.531
C11-S12,1.826
S12-C13,1.828
C13-C14,1.526
C14-C15,1.523
C15-C16,1.523
C16-N17,1.462
N17-C18,1.457
C7-C19,1.528
C19-S20,1.820
S20-C5,1.820
C18-C10,1.533
C18-C13,1.535

angle,value (degrees)
F1-C2-F3,107.1
F1-C2-F4,106.9
F1-C2-C5,110.1
F3-C2-F4,107.6
F3-C2-C5,111.7
F4-C2-C5,113.3
C2-C5-C6,112.5
C2-C5-S20,111.4
C6-C5-S20,106.8
C5-C6-C7,108.2
C6-C7-C8,112.2
C6-C7-C19,105.0
C8-C7-C19,112.0
C7-C8-C9,124.0

FC(F)(F)[C@H]1C[C@H](/C=C\[C@@H]2CS[C@H]3CCCN[C@@H]23)CS1:

bond,length (Å)
F1-C2,1.343
C2-F3,1.334
C2-F4,1.336
C2-C5,1.511
C5-C6,1.529
C6-C7,1.532
C7-C8,1.503
C8=C9,1.336
C9-C10,1.504
C10-C11,1.531
C11-S12,1.820
S12-C13,1.830
C13-C14,1.526
C14-C15,1.522
C15-C16,1.517
C16-N17,1.458
N17-C18,1.455
C7-C19,1.529
C19-S20,1.821
S20-C5,1.823
C18-C10,1.534
C18-C13,1.530

angle,value (degrees)
F1-C2-F3,107.1
F1-C2-F4,107.2
F1-C2-C5,110.0
F3-C2-F4,107.6
F3-C2-C5,113.1
F4-C2-C5,111.6
C2-C5-C6,112.0
C2-C5-S20,111.6
C6-C5-S20,107.0
C5-C6-C7,107.0
C6-C7-C8,112.0
C6-C7-C19,104.3
C8-C7-C19,111.4
C7-C8-C9,125.3

CO[C@H]1CCCOC[C@H]1[C@H](C)C(C)C:

bond,length (Å)
C1-O2,1.409
O2-C3,1.424
C3-C4,1.528
C4-C5,1.527
C5-C6,1.518
C6-O7,1.416
O7-C8,1.420
C8-C9,1.526
C9-C10,1.545
C10-C11,1.528
C10-C12,1.543
C12-C13,1.527
C12-C14,1.528
C9-C3,1.548

angle,value (degrees)
C1-O2-C3,112.6
O2-C3-C4,107.7
O2-C3-C9,111.5
C4-C3-C9,116.4
C3-C4-C5,112.3
C4-C5-C6,114.0
C5-C6-O7,113.4
C6-O7-C8,113.6
O7-C8-C9,113.3
C8-C9-C10,111.7
C8-C9-C3,111.4
C10-C9-C3,114.3
C9-C10-C11,113.2
C9-C10-C12,112.2

CO[C@H]1CCCOC[C@H]1[C@@H](C)C(C)C:

bond,length (Å)
C1-O2,1.408
O2-C3,1.422
C3-C4,1.534
C4-C5,1.531
C5-C6,1.528
C6-O7,1.417
O7-C8,1.417
C8-C9,1.524
C9-C10,1.544
C10-C11,1.531
C10-C12,1.541
C12-C13,1.527
C12-C14,1.528
C9-C3,1.530

angle,value (degrees)
C1-O2-C3,112.7
O2-C3-C4,111.9
O2-C3-C9,108.9
C4-C3-C9,112.7
C3-C4-C5,116.1
C4-C5-C6,115.6
C5-C6-O7,113.7
C6-O7-C8,113.1
O7-C8-C9,113.1
C8-C9-C10,110.9
C8-C9-C3,112.9
C10-C9-C3,114.9
C9-C10-C11,113.8
C9-C10-C12,113.2

CO[C@H]1CCCOC[C@@H]1[C@H](C)C(C)C:

bond,length (Å)
C1-O2,1.408
O2-C3,1.424
C3-C4,1.529
C4-C5,1.527
C5-C6,1.525
C6-O7,1.413
O7-C8,1.415
C8-C9,1.531
C9-C10,1.546
C10-C11,1.531
C10-C12,1.541
C12-C13,1.528
C12-C14,1.525
C9-C3,1.526

angle,value (degrees)
C1-O2-C3,113.5
O2-C3-C4,109.8
O2-C3-C9,106.7
C4-C3-C9,115.0
C3-C4-C5,113.0
C4-C5-C6,112.7
C5-C6-O7,113.5
C6-O7-C8,114.5
O7-C8-C9,111.9
C8-C9-C10,109.2
C8-C9-C3,112.6
C10-C9-C3,114.2
C9-C10-C11,111.8
C9-C10-C12,115.8

CO[C@H]1CCCOC[C@@H]1[C@@H](C)C(C)C:

bond,length (Å)
C1-O2,1.408
O2-C3,1.425
C3-C4,1.534
C4-C5,1.528
C5-C6,1.526
C6-O7,1.415
O7-C8,1.419
C8-C9,1.530
C9-C10,1.541
C10-C11,1.529
C10-C12,1.542
C12-C13,1.525
C12-C14,1.527
C9-C3,1.527

angle,value (degrees)
C1-O2-C3,113.5
O2-C3-C4,111.8
O2-C3-C9,105.6
C4-C3-C9,114.5
C3-C4-C5,113.2
C4-C5-C6,114.3
C5-C6-O7,114.9
C6-O7-C8,115.5
O7-C8-C9,111.1
C8-C9-C10,111.3
C8-C9-C3,110.5
C10-C9-C3,114.1
C9-C10-C11,109.8
C9-C10-C12,113.4